## Vibrations of C[Si](C)(C)[C@@H]1C(=O)N[C@H]1S(C)(=O)=O, C7H15NO3SSi, computed (isolated molecules, harmonic)

Harmonic vibrations (cm^-1): 32, 43, 47, 83, 91, 137, 142, 158, 166, 168, 174, 180, 210, 225, 237, 279, 307, 317, 378, 418, 452, 519, 537, 585, 649, 679, 684, 700, 712, 726, 764, 779, 815, 858, 873, 876, 907, 939, 966, 979, 1012, 1062, 1106, 1141, 1163, 1188, 1251, 1294, 1296, 1303, 1326, 1354, 1367, 1374, 1456, 1457, 1458, 1460, 1464, 1468, 1471, 1477, 1851, 3026, 3029, 3030, 3059, 3069, 3100, 3108, 3112, 3113, 3114, 3116, 3118, 3171, 3187, 3617
Zero-point energy: 138.0 kcal/mol
Entropy at 298.15 K (vibrations below 60 cm^-1 counted as 60): 549.8 J/(mol K)
Rotational constants (GHz): 0.969, 0.441, 0.371